Proton affinities of C#CC1C(=O)NC(=O)C1OC, calculated (gas phase, 298.15 K, from a machine-learned potential, ±2 kJ/mol)

{"ion_formed": "C#CC1C(=O)NC(=[OH+])C1OC", "atom": "O", "proton_affinity_kj_per_mol": 828}
{"ion_formed": "C#CC1C(=[OH+])NC(=O)C1OC", "atom": "O", "proton_affinity_kj_per_mol": 822}
{"ion_formed": "C#CC1C(=O)NC(=O)C1[OH+]C", "atom": "O", "proton_affinity_kj_per_mol": 781}